Computed acidities (gas phase, 298.15 K, from a machine-learned potential, ±0.4 kcal/mol):

**N#CCC=C=O**

ion formed: atom, deprotonation enthalpy (kcal/mol)
N#C[CH-]C=C=O: C, 361.2

**NC=C=O**

[NH-]C=C=O: N, 373.5

**NCC=C=O**

[NH-]CC=C=O: N, 386.1

**O=C=CC(=O)O**

O=C=CC(=O)[O-]: O, 338.5